## Tautomers, computed (gas phase, 298.15 K, ±2 kJ/mol)

{"tautomer_a": "NC(=O)c1cc(C(=O)O)cc(S)n1", "tautomer_b": "N=C(O)c1cc(C(=O)O)cc(=S)[nH]1", "delta_h_a_to_b_kj_per_mol": 71, "delta_g_a_to_b_kj_per_mol": 74}
{"tautomer_a": "NC(=O)c1cc(C(=O)O)cc(S)n1", "tautomer_b": "N=C(O)c1cc(C(=O)O)cc(S)n1", "delta_h_a_to_b_kj_per_mol": 50, "delta_g_a_to_b_kj_per_mol": 52}
{"tautomer_a": "NC(=O)c1cc(C(=O)O)cc(S)n1", "tautomer_b": "NC(=O)c1cc(C(=O)O)cc(=S)[nH]1", "delta_h_a_to_b_kj_per_mol": 15, "delta_g_a_to_b_kj_per_mol": 16}
{"tautomer_a": "C#CCC(=NO)c1cccs1", "tautomer_b": "C#CCC(N=O)c1cccs1", "delta_h_a_to_b_kj_per_mol": 80, "delta_g_a_to_b_kj_per_mol": 76}